# Bond dissociation enthalpies of COCC=CCCO (calculated, isolated molecules, 298.15 K, ±0.5 kcal/mol)

| bond | radicals formed | bond dissociation enthalpy (kcal/mol) |
| --- | --- | --- |
| C-O | C[O] + [CH2]C=CCCO | 71.3 |
| C-C | [CH2]C=CCOC + [CH2]O | 73.7 |
| C-H | CO[CH]C=CCCO + [H] | 82.7 |
| C-O | [CH3] + [O]CC=CCCO | 84.5 |
| C-H | COCC=C[CH]CO + [H] | 88.3 |
| C-H | COCC=CC[CH]O + [H] | 93.7 |
| C-O | [CH2]CC=CCOC + [OH] | 96.0 |
| C-H | [CH2]OCC=CCCO + [H] | 96.8 |
| C-C | [CH2]OC + [CH]=CCCO | 98.0 |
| C-C | [CH]=CCOC + [CH2]CO | 102.9 |
| O-H | COCC=CCC[O] + [H] | 106.5 |
| C-H | COCC=[C]CCO + [H] | 107.3 |
| C-H | COC[C]=CCCO + [H] | 109.4 |